Conformers, calculated (gas phase, atoms numbered as in the SMILES, hydrogens last, ±0.1 kcal/mol)

O=C(N[C@H]1CCC[C@@H]2CCS[C@H]2C1)c1cncc(/C=N/O)c1

conformer	shape	ΔE (kcal/mol)
1	O1-C2-N3-C4 3°; C2-N3-C4-C5 78°; O1-C2-C14-C15 -19°; C17-C18-C19-N20 -177°; C19-N20-O21-H42 -180°	0.00
2	O1-C2-N3-C4 -1°; C2-N3-C4-C5 79°; O1-C2-C14-C15 -155°; C17-C18-C19-N20 -178°; C19-N20-O21-H42 -180°	0.07
3	O1-C2-N3-C4 -5°; C2-N3-C4-C5 149°; O1-C2-C14-C15 -160°; C17-C18-C19-N20 -180°; C19-N20-O21-H42 180°	0.65
4	O1-C2-N3-C4 -4°; C2-N3-C4-C5 152°; O1-C2-C14-C15 22°; C17-C18-C19-N20 178°; C19-N20-O21-H42 -180°	0.67
5	O1-C2-N3-C4 -5°; C2-N3-C4-C5 154°; O1-C2-C14-C15 25°; C17-C18-C19-N20 1°; C19-N20-O21-H42 180°	1.77

O=C(N[C@H]1CCC[C@H]2NCC[C@H]21)[C@H]1C[C@@H]2c3nsnc3[C@@H]2S1

conformer	shape	ΔE (kcal/mol)
1	O1-C2-N3-C4 -7°; C2-N3-C4-C5 163°; O1-C2-C13-C14 3°; N3 on C4 equatorial; N9 on C8 equatorial; C11 on C12 axial	0.00
2	O1-C2-N3-C4 2°; C2-N3-C4-C5 88°; O1-C2-C13-C14 9°; N3 on C4 equatorial; N9 on C8 equatorial; C11 on C12 axial	0.47
3	O1-C2-N3-C4 1°; C2-N3-C4-C5 82°; O1-C2-C13-C14 -4°; N3 on C4 equatorial; N9 on C8 equatorial; C11 on C12 axial	0.51
4	O1-C2-N3-C4 -4°; C2-N3-C4-C5 153°; O1-C2-C13-C14 86°; N3 on C4 equatorial; N9 on C8 equatorial; C11 on C12 axial	0.82
5	O1-C2-N3-C4 -4°; C2-N3-C4-C5 158°; O1-C2-C13-C14 87°	2.33

O=C(N[C@H]1CCC[C@H]2NCC[C@H]21)[C@@H]1C[C@H]2c3nsnc3[C@H]2S1

conformer	shape	ΔE (kcal/mol)
1	O1-C2-N3-C4 -6°; C2-N3-C4-C5 160°; O1-C2-C13-C14 -92°; N3 on C4 equatorial; N9 on C8 equatorial; C11 on C12 axial	0.00
2	O1-C2-N3-C4 6°; C2-N3-C4-C5 75°; O1-C2-C13-C14 -8°; N3 on C4 equatorial; N9 on C8 equatorial; C11 on C12 axial	0.23
3	O1-C2-N3-C4 2°; C2-N3-C4-C5 156°; O1-C2-C13-C14 0°; N3 on C4 equatorial; N9 on C8 equatorial; C11 on C12 axial	0.30
4	O1-C2-N3-C4 -2°; C2-N3-C4-C5 150°; O1-C2-C13-C14 -12°; N3 on C4 equatorial; N9 on C8 equatorial; C11 on C12 axial	0.35
5	O1-C2-N3-C4 1°; C2-N3-C4-C5 84°; O1-C2-C13-C14 -43°; N3 on C4 equatorial; N9 on C8 equatorial; C11 on C12 axial	1.32

O=C(N[C@H]1CCC[C@H]2OCC[C@H]2CC1)N1C[C@H]2CCO[C@H]2C1

conformer	shape	ΔE (kcal/mol)
1	O1-C2-N3-C4 -11°; C2-N3-C4-C5 77°; O1-C2-N15-C16 -15°	0.00
2	O1-C2-N3-C4 -11°; C2-N3-C4-C5 78°; O1-C2-N15-C16 -15°	0.01
3	O1-C2-N3-C4 -13°; C2-N3-C4-C5 160°; O1-C2-N15-C16 -15°	0.38
4	O1-C2-N3-C4 13°; C2-N3-C4-C5 67°; O1-C2-N15-C16 9°	0.64
5	O1-C2-N3-C4 -13°; C2-N3-C4-C5 161°; O1-C2-N15-C16 -166°	2.63